Geometry, calculated (isolated molecules, Å, at the energy minimum):

36
C12H17FN2O4
H 0.5379 2.9515 -0.9963
C -2.1916 -1.7643 -2.6876
H -0.6843 -0.8603 -0.6284
C 3.0047 -0.1108 -0.0116
N -0.3182 -0.8915 4.1948
F 0.4993 -0.4790 -2.9532
O 1.6596 -0.1611 -0.4469
C 0.8773 2.1284 -0.3647
H 3.1869 0.7455 0.6411
H -3.1374 -2.0161 -3.1663
H -2.5184 0.3708 -2.7219
O -0.4382 -0.2989 1.8911
C 0.0805 0.5018 -2.0627
H -1.8835 1.9366 -0.7783
N 0.7836 -2.1127 2.6354
C 0.2948 -1.8821 4.7517
O 1.2726 1.1003 2.3294
H 3.6822 -0.0715 -0.8681
H 3.1812 -1.0225 0.5512
H -1.4116 -1.7717 -3.4431
H -1.9634 -2.5483 -1.9654
C 0.3131 0.8363 1.6670
C -1.4300 1.1179 -0.2100
O 0.9719 -2.6604 3.9079
H -0.6056 2.5964 1.1083
C 1.2752 0.9437 -1.2401
C -2.2918 -0.4125 -1.9914
H 1.7291 2.4846 0.2122
H -3.1394 -0.4374 -1.3016
C -1.0553 -0.0013 -1.1903
H 0.3210 -2.1486 5.7939
C -0.2583 1.7084 0.5731
H -2.1946 0.7506 0.4730
C 0.0244 -1.0866 2.8864
H 2.0894 1.2176 -1.9198
H -0.2630 1.3472 -2.6686
SMILES: CC[C@@H]1C[C@@H](C(=O)Oc2ncon2)C[C@@H](OC)[C@H]1F

36
C12H17FN2O4
H -1.0382 -2.8815 -0.8632
N -2.9644 3.9938 -0.2369
O -0.5685 2.1177 1.3277
H 1.9195 -2.2584 2.9773
H 2.0763 1.7653 1.0866
O -1.4167 2.3605 -0.7496
H -0.9285 -0.6465 -0.0023
H -1.5010 -1.7250 -2.0924
H 1.1881 -0.0238 -2.1099
C 1.0419 -1.3890 0.2257
O 2.6522 -0.6465 1.8793
H 1.1865 -3.1944 -1.9458
C -0.6499 -2.1080 -1.5250
C 0.3280 0.2425 -1.4923
C 1.4878 -0.2841 1.1656
O -4.2227 3.9382 0.3699
F 0.6463 -2.4952 0.9808
H 1.7732 -0.6664 3.7557
H 1.9005 -1.7111 -0.3694
H 3.3671 -1.4307 3.5925
C -0.1127 -0.9627 -0.6640
N -3.4531 1.8688 0.3823
H 1.1162 2.2230 -1.2177
C 0.7479 1.4079 -0.5895
C -4.4204 2.6626 0.7008
H 0.7771 -1.9924 -3.1705
C 1.8416 0.9725 0.3790
C -2.5820 2.7520 -0.1917
H 2.7484 0.7625 -0.1919
C 0.3611 -2.7278 -2.4822
C 2.4011 -1.2917 3.1156
H 0.6704 -0.0717 1.8631
H -0.1156 -3.5016 -3.0816
H -0.4729 0.5470 -2.1646
C -0.4362 1.9746 0.1504
H -5.3482 2.4196 1.1885
SMILES: CC[C@@H]1C[C@@H](C(=O)Oc2ncon2)C[C@H](OC)[C@H]1F

19
C6H9ClO2S
H -2.5410 0.5719 -0.9958
H -0.0250 -1.3325 2.2269
H 0.9172 1.3938 -1.2470
Cl 1.3338 -3.3730 -0.5119
C -1.1128 2.0296 -1.5133
H 2.1532 -2.3802 1.4459
C 0.1565 -1.6165 1.1868
O 1.8158 -0.0501 0.4277
C -2.3087 1.4510 -1.5770
S 0.3921 2.8551 0.5578
H -3.0756 1.8525 -2.2216
C 1.1718 -2.7341 1.1479
H 1.6178 2.4017 0.8459
C 0.0176 1.5604 -0.6582
H 0.8658 -3.5640 1.7756
H -0.8917 2.9147 -2.0953
O -0.3538 0.3277 -0.0373
H -0.7934 -1.9259 0.7578
C 0.6605 -0.3823 0.4851
SMILES: C=C[C@@H](S)OC(=O)CCCl

19
C6H9NO3
C 1.6798 -2.5462 1.1365
C -0.9882 2.8717 -1.5201
C -0.6172 1.0367 0.2580
H -1.9878 3.0283 -1.1350
H 2.2859 -1.6318 1.0195
O 2.1619 -3.6465 1.0666
H -0.2798 1.4735 1.1984
C 0.2154 -2.3270 1.4436
C -0.1298 -0.3859 0.1893
O -0.7814 1.6057 -2.1532
C -0.1393 1.8604 -0.8978
H 0.1520 -0.4981 -1.6688
H 0.9357 1.9799 -0.9810
H 0.0149 -2.6621 2.4588
H -1.7083 1.0248 0.2776
O -0.1329 -0.9471 1.4199
H -0.3845 -2.8969 0.7369
N 0.2372 -1.0516 -0.8227
H -0.5335 3.7124 -2.0264
SMILES: N=C(C[C@@H]1CO1)OCC=O